Computed reaction energies (gas phase, 298.15 K, ±0.8 kcal/mol)

reaction: type | reaction enthalpy (kcal/mol) | ΔG (kcal/mol)
CSCOc1cccc(C(N)=O)c1 + nitric acid (O[N+](=O)[O-]) ⇌ CSCOc1cc(C(N)=O)cc([N+](=O)[O-])c1 + water (O): nitration of the aromatic ring with nitric acid | -29.8 | -28.3
O=C(O)N1CCC(C(F)(F)F)CC1=O + methane (C) ⇌ CC1CCN(C(=O)O)C(=O)C1 + fluoroform (FC(F)F): exchange of groups with methane | 6.9 | 5.0
CC(C)C(N)C(=O)NCc1ccccc1 + methane (C) ⇌ CNC(=O)C(N)C(C)C + toluene (Cc1ccccc1): exchange of groups with methane | 4.4 | 0.1
CC(C)(C)CC(=O)NCC(N)=O + methane (C) ⇌ isobutane (CC(C)C) + CCC(=O)NCC(N)=O: exchange of groups with methane | 5.1 | 2.4
Sc1cccnc1Br + chlorine (ClCl) ⇌ Sc1c(Cl)ccnc1Br + hydrogen chloride (Cl): chlorination of the aromatic ring | -28.4 | -27.5
C=CCCC(=O)C=CO + hydroxylamine (NO) ⇌ C=CCCC(C=CO)=NO + water (O): oxime formation | -7.4 | -6.3
N#CCNC(=O)C(Cl)Cc1ccccc1 ⇌ N#CCNC(=O)C=Cc1ccccc1 + hydrogen chloride (Cl): loss of hydrogen chloride | 12.2 | 0.4
OCc1noc(Br)n1 + chlorine (ClCl) ⇌ OC(Cl)c1noc(Br)n1 + hydrogen chloride (Cl): chlorination of a saturated carbon | -30.5 | -29.6